Conformers, calculated (gas phase, atoms numbered as in the SMILES, hydrogens last, from a machine-learned potential, ±0.1 kcal/mol):

**NC(=O)[C@]1(NC(=O)N[C@]23CCCC[C@H]2CCSC3)C[C@H](F)CN1**

{"conformer": "1", "shape": "H24-N1-C2-O3 -175°; N1-C2-C4-N5 -151°; C2-C4-N5-C6 -169°; C4-N5-C6-O7 -14°; N5-C6-N8-C9 167°; hydrogen bond N5-H···O3 2.07 Å", "delta_e_kcal_per_mol": 0.00}
{"conformer": "2", "shape": "H24-N1-C2-O3 -175°; N1-C2-C4-N5 -153°; C2-C4-N5-C6 -171°; C4-N5-C6-O7 -15°; N5-C6-N8-C9 -180°; hydrogen bond N5-H···O3 2.05 Å", "delta_e_kcal_per_mol": 0.65}
{"conformer": "3", "shape": "H24-N1-C2-O3 -9°; N1-C2-C4-N5 -42°; C2-C4-N5-C6 -71°; C4-N5-C6-O7 -163°; N5-C6-N8-C9 -174°; N8 on C9 equatorial; C18 on C9 axial; C15 on C14 equatorial; N8 on C9 axial; C10 on C9 equatorial; C13 on C14 axial", "delta_e_kcal_per_mol": 2.23}
{"conformer": "4", "shape": "H24-N1-C2-O3 177°; N1-C2-C4-N5 -139°; C2-C4-N5-C6 -89°; C4-N5-C6-O7 -136°; N5-C6-N8-C9 -177°; hydrogen bond N8-H···O3 1.82 Å", "delta_e_kcal_per_mol": 3.53}
{"conformer": "5", "shape": "H24-N1-C2-O3 -173°; N1-C2-C4-N5 -152°; C2-C4-N5-C6 62°; C4-N5-C6-O7 16°; N5-C6-N8-C9 -169°; hydrogen bond N23-H···O7 2.12 Å", "delta_e_kcal_per_mol": 3.62}

**NC(=O)[C@]1(NC(=O)N[C@]23CCCC[C@H]2CCSC3)C[C@@H](F)CN1**

{"conformer": "1", "shape": "H24-N1-C2-O3 -170°; N1-C2-C4-N5 -153°; C2-C4-N5-C6 55°; C4-N5-C6-O7 26°; N5-C6-N8-C9 170°; hydrogen bond N23-H···O7 2.16 Å", "delta_e_kcal_per_mol": 0.00}
{"conformer": "2", "shape": "H24-N1-C2-O3 -8°; N1-C2-C4-N5 -151°; C2-C4-N5-C6 62°; C4-N5-C6-O7 18°; N5-C6-N8-C9 37°; hydrogen bond N23-H···O7 2.12 Å", "delta_e_kcal_per_mol": 0.37}
{"conformer": "3", "shape": "H24-N1-C2-O3 -170°; N1-C2-C4-N5 -152°; C2-C4-N5-C6 57°; C4-N5-C6-O7 21°; N5-C6-N8-C9 -179°; hydrogen bond N23-H···O7 2.17 Å", "delta_e_kcal_per_mol": 1.26}
{"conformer": "4", "shape": "H24-N1-C2-O3 177°; N1-C2-C4-N5 58°; C2-C4-N5-C6 -83°; C4-N5-C6-O7 15°; N5-C6-N8-C9 -166°; hydrogen bond N1-H···O7 1.87 Å; hydrogen bond N23-H···O3 2.02 Å", "delta_e_kcal_per_mol": 2.19}
{"conformer": "5", "shape": "H24-N1-C2-O3 14°; N1-C2-C4-N5 36°; C2-C4-N5-C6 67°; C4-N5-C6-O7 -17°; N5-C6-N8-C9 -168°", "delta_e_kcal_per_mol": 6.96}

**NC(=O)[C@]1(NC(=O)N[C@]23CCCC[C@@H]2CCSC3)C[C@H](F)CN1**

{"conformer": "1", "shape": "H24-N1-C2-O3 173°; N1-C2-C4-N5 -105°; C2-C4-N5-C6 -77°; C4-N5-C6-O7 -169°; N5-C6-N8-C9 -175°; N8 on C9 axial; C18 on C9 equatorial; C15 on C14 equatorial; N8 on C9 axial; C10 on C9 equatorial; C13 on C14 equatorial; hydrogen bond N8-H···O3 1.94 Å", "delta_e_kcal_per_mol": 0.00}
{"conformer": "2", "shape": "H24-N1-C2-O3 -6°; N1-C2-C4-N5 -153°; C2-C4-N5-C6 60°; C4-N5-C6-O7 19°; N5-C6-N8-C9 -170°; hydrogen bond N23-H···O7 2.12 Å", "delta_e_kcal_per_mol": 1.93}
{"conformer": "3", "shape": "H24-N1-C2-O3 1°; N1-C2-C4-N5 -156°; C2-C4-N5-C6 -168°; C4-N5-C6-O7 -16°; N5-C6-N8-C9 -20°; hydrogen bond N5-H···O3 2.03 Å", "delta_e_kcal_per_mol": 3.27}
{"conformer": "4", "shape": "H24-N1-C2-O3 -169°; N1-C2-C4-N5 -34°; C2-C4-N5-C6 -85°; C4-N5-C6-O7 -131°; N5-C6-N8-C9 -172°; N8 on C9 axial; C18 on C9 equatorial; C15 on C14 equatorial; N8 on C9 axial; C10 on C9 equatorial; C13 on C14 equatorial", "delta_e_kcal_per_mol": 6.52}
{"conformer": "5", "shape": "H24-N1-C2-O3 155°; N1-C2-C4-N5 -161°; C2-C4-N5-C6 -172°; C4-N5-C6-O7 154°; N5-C6-N8-C9 -172°; hydrogen bond N8-H···N23 2.06 Å", "delta_e_kcal_per_mol": 6.91}

**NC(=O)[C@]1(NC(=O)N[C@]23CCCC[C@@H]2CCSC3)C[C@@H](F)CN1**

{"conformer": "1", "shape": "H24-N1-C2-O3 -9°; N1-C2-C4-N5 -152°; C2-C4-N5-C6 59°; C4-N5-C6-O7 17°; N5-C6-N8-C9 -171°; hydrogen bond N23-H···O7 2.15 Å", "delta_e_kcal_per_mol": 0.00}
{"conformer": "2", "shape": "H24-N1-C2-O3 -170°; N1-C2-C4-N5 -152°; C2-C4-N5-C6 56°; C4-N5-C6-O7 25°; N5-C6-N8-C9 172°; hydrogen bond N23-H···O7 2.15 Å", "delta_e_kcal_per_mol": 0.14}
{"conformer": "3", "shape": "H24-N1-C2-O3 -165°; N1-C2-C4-N5 -30°; C2-C4-N5-C6 -72°; C4-N5-C6-O7 24°; N5-C6-N8-C9 176°", "delta_e_kcal_per_mol": 3.17}
{"conformer": "4", "shape": "H24-N1-C2-O3 5°; N1-C2-C4-N5 -84°; C2-C4-N5-C6 168°; C4-N5-C6-O7 -159°; N5-C6-N8-C9 -170°", "delta_e_kcal_per_mol": 3.32}
{"conformer": "5", "shape": "H24-N1-C2-O3 -9°; N1-C2-C4-N5 -152°; C2-C4-N5-C6 59°; C4-N5-C6-O7 21°; N5-C6-N8-C9 179°; hydrogen bond N23-H···O7 2.13 Å", "delta_e_kcal_per_mol": 6.03}

**NC(=O)[C@]1(NO)CC[C@H](O)C1**

{"conformer": "1", "shape": "H12-N1-C2-O3 -178°; N1-C2-C4-N5 28°; C2-C4-N5-O6 77°; C4-N5-O6-H15 -124°; C8-C9-O10-H21 -67°; hydrogen bond O10-H···O3 1.96 Å", "delta_e_kcal_per_mol": 0.00}
{"conformer": "2", "shape": "H12-N1-C2-O3 -180°; N1-C2-C4-N5 29°; C2-C4-N5-O6 179°; C4-N5-O6-H15 123°; C8-C9-O10-H21 -66°; hydrogen bond O10-H···O3 1.98 Å", "delta_e_kcal_per_mol": 1.11}
{"conformer": "3", "shape": "H12-N1-C2-O3 175°; N1-C2-C4-N5 -23°; C2-C4-N5-O6 -179°; C4-N5-O6-H15 -123°; C8-C9-O10-H21 -52°; hydrogen bond O10-H···O3 1.93 Å", "delta_e_kcal_per_mol": 1.95}
{"conformer": "4", "shape": "H12-N1-C2-O3 2°; N1-C2-C4-N5 48°; C2-C4-N5-O6 -77°; C4-N5-O6-H15 145°; C8-C9-O10-H21 -69°; hydrogen bond N1-H···O6 2.05 Å; hydrogen bond O10-H···O3 1.96 Å", "delta_e_kcal_per_mol": 2.33}

**NC(=O)[C@]1(Nc2ccc[nH]2)CC[C@](N)(O)C[C@@H](Cl)C1**

{"conformer": "1", "shape": "H20-N1-C2-O3 -173°; N1-C2-C4-N5 27°; C2-C4-N5-C6 80°; C4-N5-C6-C7 112°; C12-C13-N14-H31 -72°", "delta_e_kcal_per_mol": 0.00}
{"conformer": "2", "shape": "H20-N1-C2-O3 11°; N1-C2-C4-N5 39°; C2-C4-N5-C6 67°; C4-N5-C6-C7 -24°; C12-C13-N14-H31 -68°", "delta_e_kcal_per_mol": 1.78}
{"conformer": "3", "shape": "H20-N1-C2-O3 164°; N1-C2-C4-N5 39°; C2-C4-N5-C6 66°; C4-N5-C6-C7 -20°; C12-C13-N14-H31 174°", "delta_e_kcal_per_mol": 2.31}
{"conformer": "4", "shape": "H20-N1-C2-O3 -9°; N1-C2-C4-N5 -29°; C2-C4-N5-C6 -69°; C4-N5-C6-C7 21°; C12-C13-N14-H31 72°", "delta_e_kcal_per_mol": 2.73}
{"conformer": "5", "shape": "H20-N1-C2-O3 -164°; N1-C2-C4-N5 -39°; C2-C4-N5-C6 -66°; C4-N5-C6-C7 21°; C12-C13-N14-H31 178°", "delta_e_kcal_per_mol": 2.83}